Computed positions (nm) and forces (kJ/mol/nm, ±9), a distorted molecule. Atoms in the order of the SMILES, hydrogens last

CS(=O)(=O)O[C@H]1C[C@@H](CO)CO1:

Energy above the relaxed shape: 217.3 kJ/mol

C1: at (0.0205, 0.0729, 0.2911); force (1928, -1175, -1657)
S2: at (0.1737, 0.0866, 0.1917); force (-12465, 8405, -5292)
O3: at (0.2568, -0.0044, 0.2259); force (10180, -9991, 4379)
O4: at (0.1986, 0.2238, 0.1753); force (947, 1239, 91)
O5: at (0.1210, 0.0301, 0.0436); force (-108, 280, 852)
C6: at (0.0465, 0.1175, -0.0450); force (1617, 3432, 2815)
C7: at (0.0427, 0.0528, -0.1768); force (1426, -812, -105)
C8: at (-0.0801, -0.0373, -0.1706); force (1849, -406, 260)
C9: at (-0.0266, -0.1771, -0.1503); force (-4619, -1480, -151)
O10: at (-0.1565, -0.2556, -0.1300); force (1518, -1769, -56)
C11: at (-0.1509, 0.0170, -0.0466); force (-2509, 476, 449)
O12: at (-0.0860, 0.1389, 0.0005); force (972, -1805, -1211)
H13: at (-0.0528, 0.1319, 0.2427); force (-654, 548, -208)
H14: at (0.0533, 0.1073, 0.3853); force (-115, 275, 1169)
H15: at (-0.0015, -0.0340, 0.2866); force (-201, 256, 349)
H16: at (0.0991, 0.2220, -0.0326); force (-945, -1898, -730)
H17: at (0.0310, 0.1289, -0.2467); force (-194, 1228, -1372)
H18: at (0.1423, 0.0028, -0.1957); force (-1206, 325, 77)
H19: at (-0.1358, -0.0361, -0.2641); force (-221, 130, 316)
H20: at (0.0204, -0.2003, -0.0618); force (1682, 512, 1820)
H21: at (0.0184, -0.2284, -0.2309); force (834, 292, -1155)
H22: at (-0.1270, -0.3519, -0.1170); force (-797, 2106, -266)
H23: at (-0.2554, 0.0471, -0.0641); force (375, -59, -357)
H24: at (-0.1637, -0.0558, 0.0337); force (704, -112, -14)

Bond to hydrogen, length, relaxed length, force on H away from its neighbour:
C1–H13 0.1058 0.1085 854
C1–H14 0.1055 0.1086 1098
C1–H15 0.1092 0.1086 -224
C6–H16 0.1176 0.1085 -2185
C7–H17 0.1040 0.1087 1843
C7–H18 0.1130 0.1088 -1219
C8–H19 0.1088 0.1089 -157
C9–H20 0.1029 0.1094 2219
C9–H21 0.1056 0.1094 1095
O10–H22 0.1016 0.0957 -2263
C11–H23 0.1101 0.1086 -315
C11–H24 0.1091 0.1091 -18